## Conformers, calculated (isolated molecules, atoms numbered as in the SMILES, hydrogens last, ±0.004 eV)

### CS/C(=N/O)c1c(C)cccc1NC(=O)[C@@H]1C[C@H](NO)SCN1

conformer	shape	energy above the lowest (eV)
1	C1-S2-C3-N4 -4°; C3-N4-O5-H27 -179°; S2-C3-C6-C7 98°; C11-C12-N13-C14 -34°; C12-N13-C14-O15 10°; hydrogen bond O20-H···O15 1.94 Å	0.000
2	C1-S2-C3-N4 -5°; C3-N4-O5-H27 -1°; S2-C3-C6-C7 98°; C11-C12-N13-C14 -32°; C12-N13-C14-O15 10°; hydrogen bond O20-H···O15 1.95 Å	0.101
3	C1-S2-C3-N4 -4°; C3-N4-O5-H27 -172°; S2-C3-C6-C7 109°; C11-C12-N13-C14 129°; C12-N13-C14-O15 0°; hydrogen bond O20-H···O15 1.91 Å	0.200
4	C1-S2-C3-N4 171°; C3-N4-O5-H27 -179°; S2-C3-C6-C7 103°; C11-C12-N13-C14 -42°; C12-N13-C14-O15 10°; C14 on C16 equatorial; N19 on C18 equatorial; hydrogen bond N13-H···N23 2.08 Å	0.203
5	C1-S2-C3-N4 -3°; C3-N4-O5-H27 -180°; S2-C3-C6-C7 99°; C11-C12-N13-C14 -4°; C12-N13-C14-O15 3°; hydrogen bond N13-H···N23 2.03 Å	0.212

### CS/C(=N\O)c1c(C)cccc1NC(=O)[C@@H]1C[C@H](NO)SCN1

conformer	shape	energy above the lowest (eV)
1	C1-S2-C3-N4 -179°; C3-N4-O5-H27 178°; S2-C3-C6-C7 -98°; C11-C12-N13-C14 -5°; C12-N13-C14-O15 4°; C14 on C16 axial; N19 on C18 axial; hydrogen bond N13-H···N23 2.25 Å; hydrogen bond O20-H···O15 1.93 Å	0.000
2	C1-S2-C3-N4 -180°; C3-N4-O5-H27 -180°; S2-C3-C6-C7 97°; C11-C12-N13-C14 -42°; C12-N13-C14-O15 9°; C14 on C16 equatorial; N19 on C18 equatorial; hydrogen bond N13-H···N23 2.09 Å	0.037
3	C1-S2-C3-N4 159°; C3-N4-O5-H27 -17°; S2-C3-C6-C7 105°; C11-C12-N13-C14 -34°; C12-N13-C14-O15 7°; C14 on C16 equatorial; N19 on C18 equatorial; hydrogen bond N13-H···N23 2.08 Å	0.238
4	C1-S2-C3-N4 33°; C3-N4-O5-H27 179°; S2-C3-C6-C7 85°; C11-C12-N13-C14 -28°; C12-N13-C14-O15 7°; C14 on C16 equatorial; N19 on C18 equatorial; hydrogen bond N13-H···N23 2.09 Å	0.241
5	C1-S2-C3-N4 35°; C3-N4-O5-H27 180°; S2-C3-C6-C7 -105°; C11-C12-N13-C14 -10°; C12-N13-C14-O15 -1°; C14 on C16 equatorial; N19 on C18 equatorial; hydrogen bond N13-H···N23 2.12 Å	0.381